# Geometry and vibrations (calculated, gas phase, Å, at the energy minimum)

## O=C(O)COC(=O)OCCF, C5H7FO5

18
O=C(O)COC(=O)OCCF C5H7FO5
O -1.4013 0.5433 1.8108
C -2.2702 0.6579 0.9948
O -3.5728 0.4327 1.2345
C -2.0736 1.0833 -0.4425
O -0.7081 1.3322 -0.7069
C 0.0339 0.2196 -0.7696
O -0.3912 -0.9037 -0.7591
O 1.3073 0.5874 -0.8673
C 2.2418 -0.4986 -0.9241
C 2.5251 -0.9903 0.4779
F 3.5024 -1.9671 0.3920
H -3.6451 0.1630 2.1587
H -2.5956 2.0196 -0.6169
H -2.4753 0.3139 -1.0984
H 1.8486 -1.3015 -1.5418
H 3.1392 -0.0840 -1.3720
H 1.6357 -1.4266 0.9270
H 2.8989 -0.1813 1.1029

Frequencies (harmonic, cm-1): 35, 51, 63, 83, 111, 119, 258, 288, 313, 332, 362, 475, 501, 598, 642, 680, 712, 803, 815, 882, 938, 1053, 1059, 1080, 1102, 1164, 1185, 1202, 1272, 1302, 1312, 1331, 1349, 1381, 1443, 1455, 1472, 1507, 1530, 1810, 1846, 3077, 3094, 3100, 3136, 3157, 3170, 3775
Zero-point energy: 349 kJ/mol
Entropy at 298.15 K (vibrations below 60 cm^-1 counted as 60): 445.3 J/(mol K)
Rotational constants (GHz): 2.374, 0.520, 0.467

## O=C(O)COC(=O)OCCO, C5H8O6

19
O=C(O)COC(=O)OCCO C5H8O6
O 1.8441 2.1998 0.1102
C 2.6540 1.3693 0.4042
O 3.9810 1.5083 0.2390
C 2.3528 0.0284 1.0330
O 0.9604 -0.1695 1.1645
C 0.3452 -0.4226 0.0010
O 0.8895 -0.5677 -1.0589
O -0.9571 -0.5102 0.2385
C -1.7596 -0.7641 -0.9307
C -3.1791 -0.8602 -0.4395
O -3.6352 0.3570 0.1107
H 4.1241 2.3791 -0.1522
H 2.8140 -0.7569 0.4381
H 2.7598 0.0093 2.0401
H -1.4317 -1.6906 -1.3992
H -1.6337 0.0614 -1.6283
H -3.2580 -1.6759 0.2843
H -3.8292 -1.0865 -1.2823
H -3.0413 0.5915 0.8277

Frequencies (harmonic, cm-1): 26, 48, 59, 94, 109, 147, 201, 292, 300, 343, 363, 400, 500, 506, 559, 640, 668, 737, 802, 876, 885, 912, 993, 1052, 1063, 1116, 1133, 1162, 1198, 1242, 1280, 1306, 1312, 1350, 1391, 1416, 1443, 1447, 1472, 1506, 1508, 1815, 1850, 3030, 3073, 3094, 3114, 3136, 3155, 3776, 3832
Zero-point energy: 381 kJ/mol
Entropy at 298.15 K (vibrations below 60 cm^-1 counted as 60): 448.7 J/(mol K)
Rotational constants (GHz): 2.926, 0.470, 0.454

## O=C(O)COC(=O)OCCl, C4H5ClO5

15
O=C(O)COC(=O)OCCl C4H5ClO5
O 3.1207 0.5911 -1.3401
C 2.1345 0.7435 -0.6745
O 2.1031 0.6541 0.6618
C 0.7981 1.1016 -1.2845
O -0.2827 1.0985 -0.3624
C -0.6620 -0.1230 0.0098
O -0.2078 -1.1578 -0.3870
O -1.6426 0.0196 0.9152
C -2.2131 -1.1890 1.3506
Cl -3.4658 -1.7478 0.2255
H 2.9987 0.4217 0.9386
H 0.8601 2.1177 -1.6626
H 0.6150 0.4148 -2.1065
H -2.6906 -0.9749 2.2967
H -1.4656 -1.9699 1.4195

Frequencies (harmonic, cm-1): 31, 50, 60, 91, 111, 255, 288, 352, 362, 452, 506, 583, 646, 669, 706, 759, 804, 867, 917, 1030, 1054, 1062, 1176, 1197, 1294, 1309, 1318, 1377, 1403, 1414, 1471, 1490, 1826, 1832, 3104, 3129, 3165, 3213, 3770
Zero-point energy: 270 kJ/mol
Entropy at 298.15 K (vibrations below 60 cm^-1 counted as 60): 424.7 J/(mol K)
Rotational constants (GHz): 3.526, 0.482, 0.476